**Bonds broken and formed (computed, gas phase, 298.15 K, bond dissociation enthalpies in kcal/mol, machine-learned potential, ±0.5 kcal/mol)**

CC(=O)NC1CC(O)OC1=O + N -> CC(=O)NN + O=C1CCC(O)O1: ΔH 26.8 kcal/mol
  broken: N-C in CC(=O)NC1CC(O)OC1=O 91.9, N-H in N 107.2
  formed: N-N in CC(=O)NN 76.7, C-H in O=C1CCC(O)O1 95.6